Calculated effects of one substituent (isolated molecules, 298.15 K, machine-learned potential, ±0.6 kcal/mol)

**Bond dissociation enthalpy**

{"substituent": "methylthio", "molecule": "CSCC(O)CP(=O)(O)O", "product": "CSC[CH]CP(=O)(O)O + [OH]", "bond_dissociation_enthalpy_kcal_per_mol": 93.7}
{"substituent": "dimethylamino", "molecule": "CN(C)CC(O)CP(=O)(O)O", "product": "CN(C)C[CH]CP(=O)(O)O + [OH]", "bond_dissociation_enthalpy_kcal_per_mol": 95.0}
{"substituent": "methoxy", "molecule": "COCC(O)CP(=O)(O)O", "product": "COC[CH]CP(=O)(O)O + [OH]", "bond_dissociation_enthalpy_kcal_per_mol": 95.3}
{"substituent": "tert-butyl", "molecule": "CC(C)(C)CC(O)CP(=O)(O)O", "product": "CC(C)(C)C[CH]CP(=O)(O)O + [OH]", "bond_dissociation_enthalpy_kcal_per_mol": 95.9}
{"substituent": "H", "molecule": "CC(O)CP(=O)(O)O", "product": "C[CH]CP(=O)(O)O + [OH]", "bond_dissociation_enthalpy_kcal_per_mol": 96.7}
{"substituent": "nitro", "molecule": "O=[N+]([O-])CC(O)CP(=O)(O)O", "product": "O=[N+]([O-])C[CH]CP(=O)(O)O + [OH]", "bond_dissociation_enthalpy_kcal_per_mol": 98.2}
{"substituent": "ethynyl", "molecule": "C#CCC(O)CP(=O)(O)O", "product": "C#CC[CH]CP(=O)(O)O + [OH]", "bond_dissociation_enthalpy_kcal_per_mol": 98.9}

**Oxidation of the sulfur atom with hydrogen peroxide with OO**

{"substituent": "methyl", "molecule": "CCSCCc1ccccc1", "product": "CCS(=O)CCc1ccccc1 + O", "reaction_enthalpy_kcal_per_mol": -53.1}
{"substituent": "hydroxy", "molecule": "OCSCCc1ccccc1", "product": "O=S(CO)CCc1ccccc1 + O", "reaction_enthalpy_kcal_per_mol": -52.5}
{"substituent": "carboxy", "molecule": "O=C(O)CSCCc1ccccc1", "product": "O=C(O)CS(=O)CCc1ccccc1 + O", "reaction_enthalpy_kcal_per_mol": -52.5}
{"substituent": "ethyl", "molecule": "CCCSCCc1ccccc1", "product": "CCCS(=O)CCc1ccccc1 + O", "reaction_enthalpy_kcal_per_mol": -52.4}
{"substituent": "isopropyl", "molecule": "CC(C)CSCCc1ccccc1", "product": "CC(C)CS(=O)CCc1ccccc1 + O", "reaction_enthalpy_kcal_per_mol": -52.4}
{"substituent": "ethynyl", "molecule": "C#CCSCCc1ccccc1", "product": "C#CCS(=O)CCc1ccccc1 + O", "reaction_enthalpy_kcal_per_mol": -51.9}
{"substituent": "tert-butyl", "molecule": "CC(C)(C)CSCCc1ccccc1", "product": "CC(C)(C)CS(=O)CCc1ccccc1 + O", "reaction_enthalpy_kcal_per_mol": -51.8}
{"substituent": "4-cyanophenyl", "molecule": "N#Cc1ccc(CSCCc2ccccc2)cc1", "product": "N#Cc1ccc(CS(=O)CCc2ccccc2)cc1 + O", "reaction_enthalpy_kcal_per_mol": -51.1}
{"substituent": "formyl", "molecule": "O=CCSCCc1ccccc1", "product": "O=CCS(=O)CCc1ccccc1 + O", "reaction_enthalpy_kcal_per_mol": -49.5}
{"substituent": "dimethylamino", "molecule": "CN(C)CSCCc1ccccc1", "product": "CN(C)CS(=O)CCc1ccccc1 + O", "reaction_enthalpy_kcal_per_mol": -49.2}
{"substituent": "trifluoromethoxy", "molecule": "FC(F)(F)OCSCCc1ccccc1", "product": "O=S(CCc1ccccc1)COC(F)(F)F + O", "reaction_enthalpy_kcal_per_mol": -47.5}
{"substituent": "nitro", "molecule": "O=[N+]([O-])CSCCc1ccccc1", "product": "O=[N+]([O-])CS(=O)CCc1ccccc1 + O", "reaction_enthalpy_kcal_per_mol": -47.1}